Electron affinities of radicals, computed (gas phase, 298.15 K, ±1.9 kJ/mol)

{"radical": "[O]c1cccc(Cl)n1", "anion": "[O-]c1cccc(Cl)n1", "electron_affinity_kj_per_mol": 297}